Bond dissociation enthalpies of CCc1cccc(NCNC(C)=O)c1 (computed, isolated molecules, 298.15 K, machine-learned potential, ±0.6 kcal/mol)

bond: radicals formed | bond dissociation enthalpy (kcal/mol)
- C-N: CCc1cccc([NH])c1 + [CH2]NC(C)=O | 70.2
- C-C: methyl radical, [CH3] + [CH2]c1cccc(NCNC(C)=O)c1 | 77.5
- C-H: C[CH]c1cccc(NCNC(C)=O)c1 + hydrogen atom, [H] | 87.7
- C-C: CCc1cccc(NCN[C]=O)c1 + methyl radical, [CH3] | 89.1
- N-H: CCc1cccc([N]CNC(C)=O)c1 + hydrogen atom, [H] | 89.8
- C-N: [CH2]Nc1cccc(CC)c1 + CC([NH])=O | 90.4
- C-H: CCc1cccc(N[CH]NC(C)=O)c1 + hydrogen atom, [H] | 93.7
- C-H: [CH2]C(=O)NCNc1cccc(CC)c1 + hydrogen atom, [H] | 98.3
- C-N: CCc1cccc(NC[NH])c1 + acetyl radical, C[C]=O | 98.4
- C-H: [CH2]Cc1cccc(NCNC(C)=O)c1 + hydrogen atom, [H] | 101.3
- C-C: ethyl radical, [CH2]C + CC(=O)NCNc1c[c]ccc1 | 101.9
- C-N: CCc1c[c]ccc1 + CC(=O)NC[NH] | 102.2
- N-H: CCc1cccc(NC[N]C(C)=O)c1 + hydrogen atom, [H] | 107.6
- C-H: CCc1[c]c(NCNC(C)=O)ccc1 + hydrogen atom, [H] | 111.4
- C-H: CCc1cc[c]c(NCNC(C)=O)c1 + hydrogen atom, [H] | 111.8
- C-H: CCc1c[c]cc(NCNC(C)=O)c1 + hydrogen atom, [H] | 112.2
- C-H: CCc1[c]ccc(NCNC(C)=O)c1 + hydrogen atom, [H] | 113.5